Reaction enthalpies from bond strengths, computed (isolated molecules, 298.15 K, bond dissociation enthalpies in kJ/mol, machine-learned potential, ±2 kJ/mol)

CC1CCN(C(F)(F)F)C1 + methane (C) → CC1CCN(C)C1 + fluoroform (FC(F)F): ΔH 64.1 kJ/mol
  broken: N-C in CC1CCN(C(F)(F)F)C1 394.9, C-H in methane (C) 438.0
  formed: N-C in CC1CCN(C)C1 322.7, C-H in fluoroform (FC(F)F) 446.1